Distorted molecules, calculated positions (Å) and forces (eV/Å, ±0.009). Atoms in the order of the SMILES, hydrogens last

# C#C[C@@H](O)CC(=O)CC=O

Energy above the relaxed shape: 1.49 eV

{"atoms": ["C", "C", "C", "O", "C", "C", "O", "C", "C", "O", "H", "H", "H", "H", "H", "H", "H", "H"],
 "positions": [[3.23, 0.84, 1.78], [2.53, 0.5, 0.82], [1.67, 0.17, -0.23], [2.14, -1.04, -0.98], [0.28, -0.16, 0.24], [-0.7, -0.43, -0.81], [-0.35, -0.61, -1.92], [-2.16, -0.55, -0.28], [-2.83, 0.79, -0.19], [-2.24, 1.78, -0.22], [3.95, 1.09, 2.62], [1.57, 1.08, -0.96], [1.68, -1.17, -1.72], [0.27, -1.02, 0.97], [-0.15, 0.65, 0.89], [-2.73, -1.11, -1.18], [-2.29, -1.28, 0.55], [-3.83, 0.74, 0.06]],
 "forces": [[-0.28, -0.49, -0.85], [3.2, 1.1, 3.76], [-1.8, -0.72, -4.12], [3.56, 2.02, 5.78], [-0.36, 0.8, 3.27], [-1.1, -0.49, 2.03], [-0.39, -0.16, -2.34], [-0.75, -2.34, -3.67], [0.15, -5.15, 1.32], [2.76, 5.39, -0.68], [-1.41, -0.4, -1.54], [0.4, -1.64, 1.03], [-3.17, -0.15, -4.31], [0.27, 0.47, -0.84], [0.58, -0.42, -0.7], [1.06, 1.12, 1.78], [0.2, 1.01, -0.16], [-2.94, 0.07, 0.25]]}

# O=C/N=C/C=C\C(=O)O

Energy above the relaxed shape: 5.95 eV

{"atoms": ["O", "C", "N", "C", "C", "C", "C", "O", "O", "H", "H", "H", "H", "H"],
 "positions": [[-3.08, 1.96, 2.25], [-2.27, 1.25, 1.93], [-1.81, 1.25, 0.65], [-0.88, 0.45, 0.37], [-0.29, 0.26, -1.17], [0.79, -0.25, -1.48], [1.45, -1.15, -0.75], [1.46, -1.33, 0.38], [2.38, -1.51, -1.32], [-1.47, 0.82, 2.46], [-0.34, -0.03, 1.19], [-0.84, 1.01, -1.85], [0.82, -0.21, -2.67], [3.07, -2.24, -0.64]],
 "forces": [[-6.86, 4.35, 3.33], [6.52, -2.12, -1.68], [-0.83, -0.2, -5.08], [2.0, -0.84, -2.02], [-9.32, 7.27, 5.01], [-0.07, 0.46, -9.11], [-2.18, 1.83, 3.72], [-3.48, -1.17, 10.39], [15.26, -8.89, -7.93], [0.31, -1.51, 2.57], [0.15, -0.67, -0.24], [0.73, -1.62, 1.02], [1.2, -0.32, 2.62], [-3.43, 3.43, -2.61]]}